Effects of one substituent (calculated, isolated molecules, 298.15 K, ±0.6 kcal/mol)

**Bond dissociation enthalpy**

substituent	molecule	product	bond dissociation enthalpy (kcal/mol)
formyl	O=Cc1cccc(CCc2ccccc2)c1	O=Cc1c[c]cc(CCc2ccccc2)c1 + [H]	112.7
mercapto	Sc1cccc(CCc2ccccc2)c1	Sc1c[c]cc(CCc2ccccc2)c1 + [H]	112.5
bromo	Brc1cccc(CCc2ccccc2)c1	Brc1c[c]cc(CCc2ccccc2)c1 + [H]	112.6
carboxy	O=C(O)c1cccc(CCc2ccccc2)c1	O=C(O)c1c[c]cc(CCc2ccccc2)c1 + [H]	112.9
tert-butyl	CC(C)(C)c1cccc(CCc2ccccc2)c1	CC(C)(C)c1c[c]cc(CCc2ccccc2)c1 + [H]	112.1
isopropyl	CC(C)c1cccc(CCc2ccccc2)c1	CC(C)c1c[c]cc(CCc2ccccc2)c1 + [H]	112.2
fluoro	Fc1cccc(CCc2ccccc2)c1	Fc1c[c]cc(CCc2ccccc2)c1 + [H]	112.8
cyano	N#Cc1cccc(CCc2ccccc2)c1	N#Cc1c[c]cc(CCc2ccccc2)c1 + [H]	113.2

substituent	molecule	product	bond dissociation enthalpy (kcal/mol)
methoxymethyl	COCCC(=O)NCCN	COCC[C]=O + [NH]CCN	98.2
methylsulfonyloxy	CS(=O)(=O)OCC(=O)NCCN	CS(=O)(=O)OC[C]=O + [NH]CCN	99.5
benzyl	NCCNC(=O)CCc1ccccc1	[NH]CCN + O=[C]CCc1ccccc1	99.3
acetamido	CC(=O)NCC(=O)NCCN	CC(=O)NC[C]=O + [NH]CCN	99.5
bromo	NCCNC(=O)CBr	[NH]CCN + O=[C]CBr	98.4
mercapto	NCCNC(=O)CS	[NH]CCN + O=[C]CS	97.5
methylthio	CSCC(=O)NCCN	CSC[C]=O + [NH]CCN	98.6
vinyl	C=CCC(=O)NCCN	C=CC[C]=O + [NH]CCN	97.2

**Hydrolysis of the C(=O)-O bond with O**

substituent	molecule	product	reaction enthalpy (kcal/mol)
hydroxymethyl	CSC(O)C(=O)OCCO	CSC(O)C(=O)O + OCCO	4.4
acetamido	CSC(O)C(=O)OCNC(C)=O	CC(=O)NCO + CSC(O)C(=O)O	2.0
methylthio	CSCOC(=O)C(O)SC	CSC(O)C(=O)O + CSCO	2.3
mercapto	CSC(O)C(=O)OCS	CSC(O)C(=O)O + OCS	3.3
bromo	CSC(O)C(=O)OCBr	CSC(O)C(=O)O + OCBr	0.5
methylsulfonyl	CSC(O)C(=O)OCS(C)(=O)=O	CS(=O)(=O)CO + CSC(O)C(=O)O	-0.8
dimethylamino	CSC(O)C(=O)OCN(C)C	CN(C)CO + CSC(O)C(=O)O	6.5
tert-butyl	CSC(O)C(=O)OCC(C)(C)C	CC(C)(C)CO + CSC(O)C(=O)O	5.8